One bond to hydrogen stretched or pressed: calculated positions (Å) and forces (eV/Å, ±0.009); atoms in the order of the SMILES, hydrogens last

molecule	bond	relaxed length (Å)	length (Å)	force on H, away from its neighbour (eV/Å)	energy above the relaxed shape (eV)
C=CCCC(=N)S(C)(=O)=O	C4–H16	1.090	1.416	-4.482	0.989

# C=CCCC(=N)S(C)(=O)=O

21
positions, forces
C 0.022 1.833 2.074 0.004 -0.011 0.019
C 0.116 2.237 0.808 0.095 -0.013 -0.058
C -0.780 1.755 -0.289 -0.210 -0.056 -0.242
C -0.028 0.882 -1.312 -2.224 -0.839 -2.615
C 0.518 -0.373 -0.694 -0.254 -0.037 -0.260
N 1.685 -0.616 -0.267 -0.003 0.070 -0.010
S -0.679 -1.700 -0.523 -0.084 -0.015 -0.059
C 0.249 -3.054 0.113 -0.001 0.006 -0.026
O -1.130 -2.024 -1.847 0.015 -0.052 0.054
O -1.635 -1.289 0.467 0.023 0.002 -0.008
H -0.741 1.126 2.375 0.004 -0.010 0.003
H 0.698 2.198 2.833 -0.016 0.002 -0.007
H 0.895 2.940 0.530 -0.011 -0.001 0.008
H -1.609 1.188 0.131 -0.004 -0.001 0.006
H -1.199 2.605 -0.831 0.017 -0.017 0.026
H -0.896 0.533 -2.375 2.787 1.034 3.356
H 0.815 1.437 -1.729 -0.160 -0.061 -0.213
H 2.289 0.195 -0.400 0.022 -0.001 -0.003
H 0.664 -2.783 1.077 0.006 0.001 0.012
H 1.029 -3.318 -0.592 -0.003 0.003 0.005
H -0.481 -3.854 0.208 0.003 -0.006 0.009